## Geometry, computed (gas phase, Å, at the energy minimum)

### NC[C@H]1N[C@@](F)(CCO)[C@@H](N)CN1CSc1ccc(Br)cc1, C14H22BrFN4OS

44
NC[C@H]1N[C@@](F)(CCO)[C@@H](N)CN1CSc1ccc(Br)cc1 C14H22BrFN4OS
C -2.39 -0.80 0.50
H -0.51 -2.54 1.34
H -3.82 3.98 -1.34
C -1.95 4.22 -0.31
H 3.80 -3.19 0.88
C -0.27 -1.47 1.37
N -0.96 -0.76 0.29
Br -1.52 5.81 -1.22
C 1.23 -1.27 1.25
F 1.45 -3.18 -0.09
H 1.72 -1.88 2.01
S -2.95 0.33 1.81
C -1.38 2.52 1.29
H 3.35 -2.10 -1.37
H -2.91 -0.52 -0.41
H -0.71 -0.92 -3.10
N -0.92 0.93 -2.18
H -2.75 -1.79 0.80
H -2.22 -0.69 -2.26
H 0.07 1.11 -2.09
H -0.70 2.11 2.02
H -0.14 4.23 0.84
C -1.15 -0.50 -2.19
H 1.49 0.41 2.37
C -1.07 3.71 0.63
H -1.35 1.35 -1.37
H 3.36 -0.53 -0.55
N 1.67 0.11 1.42
H -0.86 -2.34 -1.10
C -3.15 3.57 -0.60
C -3.46 2.39 0.07
C -2.58 1.86 1.01
H 1.20 -1.43 -2.04
H 5.58 -2.67 -0.47
H -0.62 -1.06 2.32
N 0.89 -1.15 -1.12
H 1.12 0.70 0.81
H 3.99 -1.56 1.56
C 4.08 -2.15 0.65
O 5.44 -2.06 0.27
H -4.39 1.88 -0.14
C 3.16 -1.59 -0.42
C -0.56 -1.29 -1.01
C 1.68 -1.77 -0.11

Rotational constants (GHz): 0.326, 0.103, 0.090

### Fc1ncc2nccc(S[C@]34CCC[C@@H]3CSCS4)c2n1, C14H14FN3S3

35
Fc1ncc2nccc(S[C@]34CCC[C@@H]3CSCS4)c2n1 C14H14FN3S3
C 0.77 1.79 -1.82
C -1.69 -0.72 3.32
S 1.04 0.50 0.58
C -0.83 0.09 2.54
H 2.40 2.51 -0.58
F 1.04 -4.46 -0.57
H -1.82 -4.57 2.62
H -1.20 -0.75 -0.85
C -0.17 -1.88 1.37
H 0.42 3.16 1.31
S -1.33 2.30 -0.07
C 1.72 2.88 -1.35
C -1.15 -3.98 2.00
H -2.29 -0.25 4.09
C -0.76 0.00 -1.50
C 0.35 -3.82 0.35
C -0.10 1.15 -0.72
H 0.05 2.25 -2.50
H -1.56 0.44 -2.10
H 1.66 0.83 -3.55
S 0.84 4.34 -0.75
H 2.31 3.24 -2.19
C 1.41 0.59 -2.51
N -0.45 -4.61 1.08
C -1.06 -2.59 2.21
N 0.55 -2.54 0.42
C 0.37 -0.55 -2.39
C -0.06 -0.48 1.54
H -0.82 4.37 0.93
H -0.02 -0.84 -3.37
H -0.78 1.15 2.72
H 0.81 -1.43 -1.93
H 2.34 0.31 -2.01
C -0.20 3.58 0.51
N -1.82 -2.01 3.18

Rotational constants (GHz): 0.490, 0.176, 0.142

### C=CN(C)c1noc(C(N)=O)n1, C6H8N4O2

20
C=CN(C)c1noc(C(N)=O)n1 C6H8N4O2
N 0.01 1.35 -0.23
H -0.30 3.28 0.53
H 0.43 -4.77 0.53
N -1.90 0.19 0.49
N -0.02 -1.02 0.15
H 3.15 2.27 -1.07
C -0.70 2.61 -0.24
H -1.75 2.43 -0.04
O -1.89 -3.90 1.13
H -0.59 3.08 -1.21
C -0.64 0.21 0.13
N 0.28 -3.78 0.43
H 1.02 -3.17 0.12
C 2.10 2.40 -0.85
O -2.14 -1.17 0.76
H 1.80 0.34 -0.49
C -0.99 -1.79 0.54
C -0.93 -3.27 0.74
H 1.69 3.40 -0.89
C 1.37 1.32 -0.53

Rotational constants (GHz): 2.321, 0.519, 0.426

### FC(F)(F)O[C@H](c1ccccc1)C1CCC1, C12H13F3O

29
FC(F)(F)O[C@H](c1ccccc1)C1CCC1 C12H13F3O
C -0.23 0.86 -1.14
H 0.24 0.45 2.40
C -1.17 1.89 -0.47
H -2.11 -3.06 3.09
C 0.70 0.09 -0.24
H -0.79 0.16 -1.75
H -0.73 2.29 0.44
H -2.19 1.58 -0.26
F 3.48 0.38 -0.66
H -1.67 2.70 -2.45
F 2.93 -1.32 0.52
C -0.22 -0.45 2.03
H -0.80 3.89 -1.47
C 0.35 2.01 -1.99
F 3.48 -1.58 -1.55
C 2.83 -0.79 -0.70
H -1.09 -0.96 3.92
H -0.47 -2.30 -0.79
H 1.31 0.79 0.33
H 1.24 2.44 -1.51
C -0.92 2.83 -1.67
C -0.62 -2.00 0.23
H -1.79 -3.72 0.73
O 1.57 -0.67 -1.12
C -1.54 -2.43 2.42
H 0.59 1.80 -3.03
C -1.36 -2.80 1.09
C -0.97 -1.25 2.89
C -0.04 -0.82 0.70

Rotational constants (GHz): 0.584, 0.462, 0.302

### CO[C@H]1C[C@H](N(C)C)N(CN)C1, C8H19N3O

31
CO[C@H]1C[C@H](N(C)C)N(CN)C1 C8H19N3O
H 1.16 1.98 1.85
C 1.63 0.77 -0.65
C 2.00 -2.44 -2.37
H -2.92 -0.71 2.31
N -1.48 0.18 1.10
H 1.35 3.01 0.43
H -1.25 -1.01 2.81
H -1.94 -1.88 1.42
H -0.64 -1.59 -0.68
C -2.38 0.36 -0.02
C 0.66 2.34 0.94
H 2.93 -2.98 -2.56
H -3.36 0.66 0.36
H 1.31 -3.11 -1.84
H -2.52 -0.56 -0.61
H -1.18 2.44 1.72
C 1.19 -0.53 -1.30
H 0.64 -0.32 -2.22
H 0.46 -0.14 1.66
H 1.96 1.52 -1.36
H 2.46 0.55 0.04
H -0.93 3.49 0.50
C 0.26 -1.15 -0.25
N -0.51 3.08 1.33
O 2.33 -1.31 -1.60
C -0.08 0.02 0.71
H 1.55 -2.15 -3.32
H 0.79 -1.94 0.28
H -2.00 1.14 -0.67
C -1.91 -0.92 1.95
N 0.42 1.21 0.04

Rotational constants (GHz): 1.337, 0.628, 0.481

### CO[C@H]1C[C@@H](N(C)C)N(CN)C1, C8H19N3O

31
CO[C@H]1C[C@@H](N(C)C)N(CN)C1 C8H19N3O
H 0.93 0.58 1.71
N 0.50 -0.88 0.26
H -2.24 1.65 2.71
H 1.52 -1.56 1.97
H 1.61 -1.53 -1.41
C -2.15 0.31 0.44
H -1.27 2.60 1.57
H -0.50 1.78 2.95
C -1.28 1.69 2.20
H 1.96 1.10 -1.93
H -2.26 1.18 -0.22
C 0.48 -0.17 -3.55
H 2.54 -0.53 -0.28
H -1.95 -0.56 -0.17
H 1.30 -2.74 0.67
H 0.82 -1.20 -3.40
C 0.24 0.42 0.86
H -0.95 -2.91 1.25
N -0.33 -2.48 1.92
H -0.37 -0.17 -4.22
H 1.30 0.40 -4.01
C 1.54 -0.68 -0.74
N -1.09 0.47 1.43
C 0.58 1.44 -0.26
H -0.85 -1.71 2.33
C 0.81 -1.93 1.22
C 1.12 0.62 -1.42
H -3.10 0.18 0.97
H 1.33 2.15 0.09
H -0.29 2.01 -0.58
O 0.06 0.44 -2.35

Rotational constants (GHz): 1.200, 0.724, 0.572